## Enthalpies of homolysis of C=CC(Br)OC(=O)CC#CC (calculated, gas phase, 298.15 K, machine-learned potential, ±0.5 kcal/mol)

bond	radicals formed	enthalpy of homolysis (kcal/mol)
C-C	[C]#CCC(=O)OC(Br)C=C + [CH3]	126.6
C-C	[CH2]C(=O)OC(Br)C=C + [C]#CC	118.3
C-H	[CH]=CC(Br)OC(=O)CC#CC + [H]	112.5
C-H	C=[C]C(Br)OC(=O)CC#CC + [H]	108.9
C-C	[CH]=C + CC#CCC(=O)O[CH]Br	101.4
C-O	C=CC([O])Br + CC#CC[C]=O	97.4
C-H	[CH2]C#CCC(=O)OC(Br)C=C + [H]	91.6
C-H	C=C[C](Br)OC(=O)CC#CC + [H]	88.3
C-H	C=CC(Br)OC(=O)[CH]C#CC + [H]	84.2
C-C	C=CC(Br)O[C]=O + [CH2]C#CC	81.1
C-O	C=C[CH]Br + CC#CCC([O])=O	73.3
C-Br	C=C[CH]OC(=O)CC#CC + [Br]	53.7